Electron affinities of radicals (computed, isolated molecules, 298.15 K, from a machine-learned potential, ±0.02 eV)

{"radical": "C=C[CH]C(=O)OC(C)CS(C)=O", "anion": "C=C[CH-]C(=O)OC(C)CS(C)=O", "electron_affinity_ev": 1.968}
{"radical": "[CH2]S(=O)CC(C)OC(=O)CC=C", "anion": "C=CCC(=O)OC(C)CS([CH2-])=O", "electron_affinity_ev": 2.009}
{"radical": "C=CCC(=O)OC(C)[CH]S(C)=O", "anion": "C=CCC(=O)OC(C)[CH-]S(C)=O", "electron_affinity_ev": 2.206}
{"radical": "[CH2]C(=O)CC(O)(C#N)C(N)=O", "anion": "[CH2-]C(=O)CC(O)(C#N)C(N)=O", "electron_affinity_ev": 2.865}
{"radical": "CC(=O)[CH]C(O)(C#N)C(N)=O", "anion": "CC(=O)[CH-]C(O)(C#N)C(N)=O", "electron_affinity_ev": 3.113}
{"radical": "CC(=O)CC([O])(C#N)C(N)=O", "anion": "CC(=O)CC([O-])(C#N)C(N)=O", "electron_affinity_ev": 3.786}
{"radical": "CC(=O)CC(O)(C#N)C([NH])=O", "anion": "CC(=O)CC(O)(C#N)C([NH-])=O", "electron_affinity_ev": 3.975}